# Deprotonation enthalpy by substituent (calculated, isolated molecules, 298.15 K, from a machine-learned potential, ±3 kJ/mol)

substituent: molecule; product; deprotonation enthalpy (kJ/mol)
carboxy: C[Si](C)(C)NC(=O)NC(=O)O; C[Si](C)(C)[N-]C(=O)NC(=O)O; 1388.0
4-nitrophenyl: C[Si](C)(C)NC(=O)Nc1ccc([N+](=O)[O-])cc1; C[Si](C)(C)[N-]C(=O)Nc1ccc([N+](=O)[O-])cc1; 1408.2
difluoromethyl: C[Si](C)(C)NC(=O)NC(F)F; C[Si](C)(C)[N-]C(=O)NC(F)F; 1439.2
acetamido: CC(=O)NNC(=O)N[Si](C)(C)C; CC(=O)NNC(=O)[N-][Si](C)(C)C; 1442.7
4-fluorophenyl: C[Si](C)(C)NC(=O)Nc1ccc(F)cc1; C[Si](C)(C)[N-]C(=O)Nc1ccc(F)cc1; 1444.0
chloro: C[Si](C)(C)NC(=O)NCl; C[Si](C)(C)[N-]C(=O)NCl; 1455.7
ethynyl: C#CNC(=O)N[Si](C)(C)C; C#CNC(=O)[N-][Si](C)(C)C; 1465.2
methylthio: CSNC(=O)N[Si](C)(C)C; CSNC(=O)[N-][Si](C)(C)C; 1476.7